## Conformers (computed, gas phase, atoms numbered as in the SMILES, hydrogens last, machine-learned potential, ±0.004 eV)

### CCc1c([C@H](C)[C@H](F)CN)cc(CN)nc1O

conformer	shape	energy above the lowest (eV)
1	C1-C2-C3-C4 -88°; C3-C4-C5-C6 -112°; C4-C5-C7-F8 -57°; C5-C7-C9-N10 175°; C7-C9-N10-H30 -52°	0.000
2	C1-C2-C3-C4 -87°; C3-C4-C5-C6 -114°; C4-C5-C7-F8 -57°; C5-C7-C9-N10 175°; C7-C9-N10-H30 -53°	0.003
3	C1-C2-C3-C4 -87°; C3-C4-C5-C6 -114°; C4-C5-C7-F8 -59°; C5-C7-C9-N10 56°; C7-C9-N10-H30 53°	0.030
4	C1-C2-C3-C4 85°; C3-C4-C5-C6 -122°; C4-C5-C7-F8 65°; C5-C7-C9-N10 72°; C7-C9-N10-H30 54°	0.044
5	C1-C2-C3-C4 90°; C3-C4-C5-C6 -140°; C4-C5-C7-F8 180°; C5-C7-C9-N10 60°; C7-C9-N10-H30 177°	0.048

### CO[C@H]1CCC(=O)[C@H](C(=O)O)C1

conformer	shape	energy above the lowest (eV)
1	C1-O2-C3-C4 172°; C6-C8-C9-O10 180°; C8-C9-O11-H22 0°; hydrogen bond O11-H···O7 1.71 Å	0.000
2	C1-O2-C3-C4 165°; C6-C8-C9-O10 -10°; C8-C9-O11-H22 -180°	0.132
3	C1-O2-C3-C4 77°; C6-C8-C9-O10 -27°; C8-C9-O11-H22 178°	0.132
4	C1-O2-C3-C4 161°; C6-C8-C9-O10 -152°; C8-C9-O11-H22 -11°; hydrogen bond O11-H···O7 1.75 Å	0.154
5	C1-O2-C3-C4 81°; C6-C8-C9-O10 -133°; C8-C9-O11-H22 -9°; hydrogen bond O11-H···O7 1.91 Å	0.170

### CO[C@H]1CCC(=O)[C@@H](C(=O)O)C1

conformer	shape	energy above the lowest (eV)
1	C1-O2-C3-C4 167°; C6-C8-C9-O10 -179°; C8-C9-O11-H22 -1°; hydrogen bond O11-H···O7 1.71 Å	0.000
2	C1-O2-C3-C4 76°; C6-C8-C9-O10 -178°; C8-C9-O11-H22 -1°; hydrogen bond O11-H···O7 1.71 Å	0.026
3	C1-O2-C3-C4 166°; C6-C8-C9-O10 100°; C8-C9-O11-H22 176°	0.036
4	C1-O2-C3-C4 164°; C6-C8-C9-O10 -98°; C8-C9-O11-H22 -176°	0.068
5	C1-O2-C3-C4 74°; C6-C8-C9-O10 -99°; C8-C9-O11-H22 -176°	0.070